**Isomers, calculated (isolated molecules, 298.15 K, machine-learned potential, ±1 kJ/mol)**

C8H8O

isomer,enthalpy above the lowest of these (kJ/mol)
C#C[C@H]1C[C@H]1/C=C/C=O,0
C#C[C@H]1C[C@@H]1/C=C/C=O,5
C#C[C@H]1C[C@H]1/C=C\C=O,11
C#C[C@H]1C[C@@H]1/C=C\C=O,14

C10H9NO2S

isomer,enthalpy above the lowest of these (kJ/mol)
CS(=O)(=O)/C=C/c1ccc(C#N)cc1,0
CS(=O)(=O)/C=C\c1ccc(C#N)cc1,19

C19H29NO

isomer,enthalpy above the lowest of these (kJ/mol)
COc1cccc(CCN2CCC[C@H]3CCCCC[C@H]32)c1,0
COc1cccc(CCN2CCC[C@H]3CCCCC[C@@H]32)c1,2

C14H15Cl

isomer,enthalpy above the lowest of these (kJ/mol)
Clc1ccc([C@H]2C[C@@H]2/C=C\C2CC2)cc1,0
Clc1ccc([C@H]2C[C@H]2/C=C/C2CC2)cc1,0
Clc1ccc([C@H]2C[C@H]2/C=C\C2CC2)cc1,1
Clc1ccc([C@H]2C[C@@H]2/C=C/C2CC2)cc1,1

C12H15NO

isomer,enthalpy above the lowest of these (kJ/mol)
C=C(/C=C/Oc1ccccc1)N(C)C,0
C=C(/C=C\Oc1ccccc1)N(C)C,4

C7H12ClNO

isomer,enthalpy above the lowest of these (kJ/mol)
C=CO[C@H](/C=C/CCl)CN,0
C=CO[C@H](/C=C\CCl)CN,2

C6H8N4O

isomer,enthalpy above the lowest of these (kJ/mol)
NNc1ccc(/C=N/O)cn1,0
NNc1ccc(/C=N\O)cn1,7

C9H15NS2

isomer,enthalpy above the lowest of these (kJ/mol)
C1C[C@H]2N[C@H]3SCC[C@H]3[C@@H]2CS1,0
C1C[C@H]2N[C@H]3SCC[C@H]3[C@H]2CS1,2
C1C[C@H]2N[C@H]3SCC[C@@H]3[C@H]2CS1,43
C1C[C@H]2N[C@H]3SCC[C@@H]3[C@@H]2CS1,67